## Deprotonation enthalpies, calculated (gas phase, 298.15 K, machine-learned potential, ±2 kJ/mol)

### O=S(=O)(Cc1ccccc1)NCF

ion formed,atom,deprotonation enthalpy (kJ/mol)
O=S(=O)(Cc1ccccc1)[N-]CF,N,1407
O=S(=O)([CH-]c1ccccc1)NCF,C,1476

### CC(=O)C1CCC(=O)C(F)C1

ion formed,atom,deprotonation enthalpy (kJ/mol)
[CH2-]C(=O)C1CCC(=O)C(F)C1,C,1474
CC(=O)[C-]1CCC(=O)C(F)C1,C,1479
CC(=O)C1C[CH-]C(=O)C(F)C1,C,1495
CC(=O)C1CCC(=O)[C-](F)C1,C,1503

### C=CCC1COC(=O)C1C1CCC1

ion formed,atom,deprotonation enthalpy (kJ/mol)
C=CCC1COC(=O)[C-]1C1CCC1,C,1522

### NNCC(=O)Oc1nnns1

ion formed,atom,deprotonation enthalpy (kJ/mol)
NN[CH-]C(=O)Oc1nnns1,C,1415
N[N-]CC(=O)Oc1nnns1,N,1546